**Tautomeric equilibria (calculated, isolated molecules, 298.15 K, from a machine-learned potential, ±0.02 eV)**

tautomer A: tautomer B, ΔH (A to B) (eV), ΔG (A to B) (eV)
- O=C(O)CNC(=O)CC1CC1: OC(O)=CN=C(O)CC1CC1, 1.400, 1.431
- O=C(O)CNC(=O)CC1CC1: O=C(O)CNC(O)=CC1CC1, 1.013, 1.034
- O=C(O)CNC(=O)CC1CC1: O=C(CC1CC1)NC=C(O)O, 0.833, 0.886
- O=C(O)CNC(=O)CC1CC1: OC(O)=CNC(O)=CC1CC1, 1.996, 2.035
- O=C(O)CNC(=O)CF: O=C(O)CN=C(O)CF, 0.671, 0.679
- O=C(O)CNC(=O)CF: OC(O)=CNC(O)=CF, 2.332, 2.309
- O=C(O)CNC(=O)CF: O=C(CF)NC=C(O)O, 0.834, 0.887
- O=C(O)CNC(=O)CF: O=C(O)CNC(O)=CF, 1.231, 1.242
- O=C(O)CNC(=O)CN[N+](=O)[O-]: O=[N+]([O-])NC=C(O)NC=C(O)O, 2.080, 2.080
- O=C(O)CNC(=O)CN[N+](=O)[O-]: O=C(O)CNC(O)=CN[N+](=O)[O-], 1.040, 1.064
- O=C(O)CNC(=O)CN[N+](=O)[O-]: O=[N+]([O-])NCC(O)=NC=C(O)O, 1.392, 1.430
- O=C(O)CNC(=O)CN[N+](=O)[O-]: O=C(CN[N+](=O)[O-])NC=C(O)O, 0.892, 0.934
- O=C(O)CNC(=O)CO: O=CC(O)NCC(=O)O, 0.849, 0.857
- O=C(O)CNC(=O)CO: OCC(O)=NC=C(O)O, 1.421, 1.442
- O=C(O)CNC(=O)CO: O=C(O)CNC(O)=CO, 1.105, 1.151
- O=C(O)CNC(=O)CO: O=C(CO)NC=C(O)O, 0.853, 0.886
- O=C(O)CNC(=O)COP(=O)(O)O: O=C(COP(=O)(O)O)NC=C(O)O, 1.093, 1.061
- O=C(O)CNC(=O)COP(=O)(O)O: O=P(O)(O)OCC(O)=NC=C(O)O, 1.445, 1.478
- O=C(O)CNC(=O)COP(=O)(O)O: O=C(O)CN=C(O)COP(=O)(O)O, 0.682, 0.647
- O=C(O)CNC(=O)COP(=O)(O)O: O=P(O)(O)OC=C(O)NC=C(O)O, 2.446, 2.324
- O=C(O)CNC(=O)CS: O=C(CS)NC=C(O)O, 0.809, 0.849
- O=C(O)CNC(=O)CS: OC(O)=CNC(O)=CS, 1.763, 1.781
- O=C(O)CNC(=O)CS: O=C(O)CNC(O)=CS, 0.902, 0.915
- O=C(O)CNC(=O)CS: O=C(O)CNC(O)C=S, 1.282, 1.292
- O=C(O)CNC(=O)C[N+](=O)[O-]: O=C(C=[N+]([O-])O)NC=C(O)O, 1.103, 1.153
- O=C(O)CNC(=O)C[N+](=O)[O-]: O=C(O)CN=C(O)C[N+](=O)[O-], 0.596, 0.612
- O=C(O)CNC(=O)C[N+](=O)[O-]: O=[N+]([O-])C=C(O)NC=C(O)O, 1.332, 1.370
- O=C(O)CNC(=O)C[N+](=O)[O-]: [O-][N+](O)=CC(O)=NC=C(O)O, 1.480, 1.506
- O=CCC(=O)NCBr: OC=CC(O)=NCBr, 0.443, 0.505
- O=CCC(=O)NCBr: O=C(C=CO)NCBr, -0.028, 0.022
- O=CCC(=O)NCBr: O=CC=C(O)NCBr, 0.154, 0.210
- O=CCC(=O)NCBr: O=CCC(O)=NCBr, 0.626, 0.643